**Electron affinities of radicals (computed, gas phase, 298.15 K, ±0.5 kcal/mol)**

radical: anion; electron affinity (kcal/mol)
- O=C([CH]Cl)NCCc1ccccc1: O=C([CH-]Cl)NCCc1ccccc1; 43.7
- O=C(O)[CH]c1ccc(S)[nH]1: O=C(O)[CH-]c1ccc(S)[nH]1; 46.1
- CN(C)CNS(=O)(=O)[CH]F: CN(C)CNS(=O)(=O)[CH-]F; 46.7
- O=C(O)Cc1ccc([S])[nH]1: O=C(O)Cc1ccc([S-])[nH]1; 51.2
- CSCOC(=O)[CH]Br: CSCOC(=O)[CH-]Br; 53.3
- O=C(O)CC1=CC=C(S)[N]1: O=C(O)Cc1ccc(S)[n-]1; 68.9
- O=C(CCl)[N]CCc1ccccc1: O=C(CCl)[N-]CCc1ccccc1; 73.1
- C=CCOC(=O)c1cccc(C([NH])=O)c1: C=CCOC(=O)c1cccc(C([NH-])=O)c1; 75.5
- CN(C)C[N]S(=O)(=O)CF: CN(C)C[N-]S(=O)(=O)CF; 78.2